## Enthalpies of isomers, computed (gas phase, 298.15 K, ±1.2 kJ/mol)

### C10H16O2

isomer,ΔH relative to the lowest isomer listed (kJ/mol)
O=C1CC[C@H](C2CC2)C[C@@H]1CO,0
O=C1CC[C@H](C2CC2)C[C@H]1CO,15

### C15H23N2P

isomer,ΔH relative to the lowest isomer listed (kJ/mol)
CP(C)c1cccc(C[C@H]2C[C@@H]3CCC[C@@H]3N2)n1,0
CP(C)c1cccc(C[C@H]2C[C@H]3CCC[C@H]3N2)n1,2
CP(C)c1cccc(C[C@H]2C[C@H]3CCC[C@@H]3N2)n1,43
CP(C)c1cccc(C[C@H]2C[C@@H]3CCC[C@H]3N2)n1,47

### C12H21FN6O4S

isomer,ΔH relative to the lowest isomer listed (kJ/mol)
CC(=O)N1CC[C@](Oc2nnn(CO)n2)(N(C)C)[C@@]1(F)[C@@H](S)CO,0
CC(=O)N1CC[C@](Oc2nnn(CO)n2)(N(C)C)[C@]1(F)[C@@H](S)CO,2
CC(=O)N1CC[C@](Oc2nnn(CO)n2)(N(C)C)[C@]1(F)[C@H](S)CO,11
CC(=O)N1CC[C@](Oc2nnn(CO)n2)(N(C)C)[C@@]1(F)[C@H](S)CO,14

### C15H18O2

isomer,ΔH relative to the lowest isomer listed (kJ/mol)
C=CO[C@H](/C=C/C1CC1)c1ccc(OC)cc1,0
C=CO[C@H](/C=C\C1CC1)c1ccc(OC)cc1,6